One bond to hydrogen stretched or pressed, calculated positions (Å) and forces (eV/Å, ±0.009). Atoms in the order of the SMILES, hydrogens last

molecule                   bond     relaxed length (Å)  length (Å)  force on H, away from its neighbour (eV/Å)  energy above the relaxed shape (eV)
CO[C@](O)(CCO)C[C@@H]1CO1  C10–H25  1.082               1.407       -4.611                                      1.015

CO[C@](O)(CCO)C[C@@H]1CO1

atom  x (Å)   y (Å)   z (Å)   Fx (eV/Å)  Fy (eV/Å)  Fz (eV/Å)
C1    -2.156  -1.883  0.683   0.001      -0.010     0.000
O2    -0.890  -1.646  0.090   0.008      0.003      -0.021
C3    -0.135  -0.579  0.635   0.006      0.000      0.014
O4    0.174   -0.831  1.986   0.001      -0.022     -0.010
C5    -0.914  0.732   0.619   -0.001     -0.018     0.024
C6    -0.196  1.944   1.197   -0.006     0.001      -0.007
O7    0.953   2.352   0.477   -0.009     0.000      -0.006
C8    1.139   -0.568  -0.205  -0.007     -0.003     0.030
C9    0.897   -0.306  -1.662  0.204      -0.039     0.172
C10   1.880   0.409   -2.472  3.015      1.498      2.013
O11   0.680   1.068   -2.047  0.352      -0.010     -0.173
H12   -2.094  -1.853  1.770   -0.002     0.005      0.017
H13   -2.901  -1.164  0.340   -0.008     0.009      -0.007
H14   -2.458  -2.877  0.368   -0.004     -0.006     0.001
H15   0.707   -1.630  2.018   -0.009     0.020      -0.002
H16   -1.232  0.932   -0.405  -0.005     0.004      -0.014
H17   -1.814  0.585   1.218   0.001      0.009      0.000
H18   -0.918  2.765   1.247   -0.001     0.002      0.001
H19   0.131   1.725   2.211   0.009      -0.002     0.007
H20   0.789   2.203   -0.462  0.014      0.013      0.007
H21   1.822   0.174   0.201   -0.008     -0.010     -0.025
H22   1.592   -1.560  -0.115  -0.003     0.000      -0.008
H23   0.224   -0.991  -2.163  0.012      -0.025     -0.007
H24   1.938   0.228   -3.537  0.256      0.148      0.061
H25   3.053   0.877   -1.852  -3.815     -1.564     -2.064